Computed heats of reaction (gas phase, 298.15 K, ±3 kJ/mol)

reaction	type	heat of reaction (kJ/mol)	ΔG (kJ/mol)
OCc1cc[nH]n1 + ClCl = OCc1cc(Cl)[nH]n1 + Cl	chlorination of the aromatic ring	-109.0	-107.3
OCc1cc[nH]n1 + O[N+](=O)[O-] = O=[N+]([O-])c1c[nH]nc1CO + O	nitration of the aromatic ring with nitric acid	-121.3	-112.0
CS(=O)(=O)CNS(=O)(=O)c1ccccc1 + ClCl = CS(=O)(=O)C(Cl)NS(=O)(=O)c1ccccc1 + Cl	chlorination of a saturated carbon	-110.4	-106.0
CS(=O)(=O)CNS(=O)(=O)c1ccccc1 + ClCl = O=S(=O)(CCl)CNS(=O)(=O)c1ccccc1 + Cl	chlorination of a saturated carbon	-94.9	-89.4
Nc1ccnc(O)c1 + ClCl = Nc1cc(O)nc(Cl)c1 + Cl	chlorination of the aromatic ring	-128.6	-126.7
Nc1ccnc(O)c1 + ClCl = Nc1ccnc(O)c1Cl + Cl	chlorination of the aromatic ring	-118.1	-115.6
C=CC1CC(N(C)C)C(=O)O1 + C=CC=C = CN(C)C1CC(C2CC=CCC2)OC1=O	Diels-Alder reaction with 1,3-butadiene	-173.3	-111.2
C=CC1CC(N(C)C)C(=O)O1 + O = CC(O)C1CC(N(C)C)C(=O)O1	addition of water to the C=C bond	-61.0	-12.6
O=C(O)c1cscc1[N+](=O)[O-] + CN = CNC(=O)c1cscc1[N+](=O)[O-] + O	condensation of the acid with methylamine	-40.9	-38.1
O=C(O)c1cscc1[N+](=O)[O-] + C = Cc1cscc1[N+](=O)[O-] + O=CO	exchange of groups with methane	12.2	1.8
O=CCCCF + ClCl = O=CCC(Cl)CF + Cl	chlorination of a saturated carbon	-118.2	-115.7
O=CCCCF + OO = O=C(O)CCCF + O	oxidation of the C(=O)-H group with hydrogen peroxide	-371.3	-365.9
ONc1nnco1 + ClCl = ONc1nnc(Cl)o1 + Cl	chlorination of the aromatic ring	-101.9	-99.9
ONc1nnco1 + O[N+](=O)[O-] = O=[N+]([O-])c1nnc(NO)o1 + O	nitration of the aromatic ring with nitric acid	-67.1	-62.3
CCCC=C=CC(C)=O + Cl = CCCC(Cl)C=CC(C)=O	addition of hydrogen chloride to the C=C bond	-102.0	-55.1
CCCC=C=CC(C)=O + [H][H] = CCCC=CCC(C)=O	hydrogenation of the C=C bond	-152.8	-115.2
CC(C)(C)c1ccnc(N)n1 + O[N+](=O)[O-] = CC(C)(C)c1cc([N+](=O)[O-])nc(N)n1 + O	nitration of the aromatic ring with nitric acid	-119.0	-113.3
CC(C)(C)c1ccnc(N)n1 + C = CC + CC(C)c1ccnc(N)n1	exchange of groups with methane	18.2	11.3
CC(CC(N)=O)Cc1ccccc1 + ClCl = CC(CC(N)=O)Cc1ccccc1Cl + Cl	chlorination of the aromatic ring	-126.8	-122.1
CC(CC(N)=O)Cc1ccccc1 + O[N+](=O)[O-] = CC(CC(N)=O)Cc1cccc([N+](=O)[O-])c1 + O	nitration of the aromatic ring with nitric acid	-133.1	-123.2
CNC12CCNC(Br)C1(C(N)=O)SCN2 + ClCl = CNC12CCNC(Br)C1(C(N)=O)SC(Cl)N2 + Cl	chlorination of a saturated carbon	-120.6	-116.8
CNC12CCNC(Br)C1(C(N)=O)SCN2 + O = CNC12CCNC(Br)C1(C(=O)O)SCN2 + N	hydrolysis of the C(=O)-N bond	9.3	10.1
O=C1NC(=O)C(c2ccccc2)C1CCl + O = O=C1NC(=O)C(c2ccccc2)C1CO + Cl	exchange of chlorine for hydroxyl	17.9	19.6
O=C1NC(=O)C(c2ccccc2)C1CCl + C = CC1C(=O)NC(=O)C1c1ccccc1 + CCl	exchange of groups with methane	16.2	9.1